# Interaction energies, computed (isolated molecules, molecules kept rigid in the shapes that they have in contact, zero with the same shapes far apart, ±0.1 kcal/mol)

## NC(=O)NCCl and CC(N)=O (acetamide), Cl···H

distance (Å)	interaction energy (kcal/mol)
2.06	-9.0
2.26	-14.4
2.46	-15.6
2.66	-14.9
2.86	-13.4
3.16	-10.9
3.46	-8.6
3.96	-5.7
4.46	-3.8
5.46	-1.9
6.46	-1.0
8.46	-0.4

## C[N+](C)(C)C (tetramethylammonium) and O=C=O (carbon dioxide), C···O

distance (Å)	interaction energy (kcal/mol)
3.09	-3.3
3.29	-4.5
3.49	-4.7
3.69	-4.5
3.89	-4.2
4.19	-3.5
4.49	-2.9
4.99	-2.1
5.49	-1.6
6.49	-1.0
7.49	-0.7
9.49	-0.3

## C[C@@H](Cl)N(C)C and Oc1ccccc1 (phenol), N···H

distance (Å)	interaction energy (kcal/mol)
1.47	-3.0
1.67	-8.6
1.87	-9.8
2.07	-9.1
2.27	-7.9
2.57	-5.8
2.87	-4.1
3.37	-2.3
3.87	-1.3
4.87	-0.4
5.87	-0.1
7.87	0.0

## C#CC1=CCC1 and CBr (bromomethane), C···Br

distance (Å)	interaction energy (kcal/mol)
3.44	-1.5
3.64	-3.2
3.84	-3.6
4.04	-3.4
4.24	-3.0
4.54	-2.3
4.84	-1.7
5.34	-1.0
5.84	-0.6
6.84	-0.3
7.84	-0.1
9.84	0.0

## O=CC(=O)F and Br (hydrogen bromide), O···Br

distance (Å)	interaction energy (kcal/mol)
3.11	-1.1
3.31	-2.8
3.51	-3.2
3.71	-3.0
3.91	-2.6
4.21	-1.9
4.51	-1.3
5.01	-0.7
5.51	-0.3
6.51	-0.1
7.51	0.0
9.51	0.0

## OC/C=C/CF and N (ammonia), H···N

distance (Å)	interaction energy (kcal/mol)
1.54	-4.2
1.74	-8.1
1.94	-9.0
2.14	-8.5
2.34	-7.6
2.64	-6.0
2.94	-4.7
3.44	-3.0
3.94	-1.8
4.94	-0.6
5.94	-0.1
7.94	0.1